Calculated geometry (gas phase, Å, at the energy minimum)

21
C5H12BNO2
H -1.2929 -3.4972 -0.3113
C 2.6813 2.6362 0.6706
C -2.3978 -1.0607 -0.3284
H -1.3430 -2.8701 1.3401
N -1.0068 -1.4228 -0.1419
H -0.9366 1.4202 -0.5701
C 1.4298 1.8253 0.5128
H 3.5111 2.1153 0.1972
H 2.5660 3.5963 0.1728
H 2.8867 2.7810 1.7250
C -0.8480 -2.7699 0.3716
C -0.0877 0.8740 -0.9835
H -0.1984 0.8528 -2.0679
H -2.4853 -0.0404 -0.6878
H -2.8721 -1.7256 -1.0536
O 0.7838 1.3558 1.4195
B 0.0733 -0.5859 -0.3854
H 0.2073 -2.9936 0.4902
O 1.1027 1.6744 -0.7745
H -2.9446 -1.1450 0.6132
H 1.1710 -1.0199 -0.2086
SMILES: CC(=O)OCBN(C)C

22
C6H13BO2
H -1.4231 2.1430 -1.3100
C -0.5762 0.2139 -0.8172
H 0.3856 0.1598 -2.7692
H 0.3292 2.1678 -1.1345
H -1.9846 -0.0576 0.8556
H -2.7330 0.0879 -0.7355
C -0.5125 -0.2219 -2.2813
C 1.6451 -0.7848 2.3393
O 1.0537 -1.1382 3.3271
C -1.8826 -0.3344 -0.1953
B 0.5025 -0.4961 0.0659
H 1.9806 0.7686 0.9299
H 0.8149 -1.6184 -0.2012
C 1.1398 0.1898 1.3314
H -0.5076 -1.3080 -2.3703
O 2.8553 -1.2857 2.0059
H -1.3756 0.1612 -2.8311
H 3.0680 -1.9392 2.6837
H 0.4565 0.8850 1.8144
H -0.7025 2.0892 0.2946
C -0.5894 1.7387 -0.7314
H -1.9439 -1.4207 -0.2709
SMILES: CC(C)(C)BCC(=O)O

24
C7H15BO
H 0.3885 3.2017 1.3301
C 0.1839 -2.8619 -2.0433
H -1.9841 0.3324 1.0330
H 1.7741 2.4138 0.5649
C -0.5065 1.7437 -0.8040
H 0.8710 -3.2411 -2.7885
C -0.0408 1.2149 0.5719
C 0.9008 2.2456 1.1952
B 0.6961 -0.1094 0.1697
H -1.0196 2.6981 -0.6634
H 1.2529 1.9186 2.1748
H -1.7734 1.9800 1.6205
C 0.6587 -2.5489 -0.6978
H 0.3328 1.9138 -1.4804
H -0.6889 -2.3442 -2.4232
C -0.0074 -1.5063 0.1479
H 1.7094 -2.7241 -0.4913
O -0.0758 -3.7508 -0.9521
H 0.0042 -1.8388 1.1979
H -1.2051 1.0586 -1.2877
H -0.9804 0.6427 2.4492
H -1.0671 -1.4381 -0.1103
H 1.8404 -0.0260 -0.1806
C -1.2637 1.0258 1.4675
SMILES: CC(C)(C)BC[C@@H]1CO1

19
C5H12BBr
H -2.0900 0.2518 1.1549
H 1.8130 0.8214 -0.5787
H -1.0891 1.6253 1.6355
C 0.9000 1.2928 -0.2135
H 0.4801 1.8940 -1.0219
C -0.1092 0.2534 0.2696
H -1.3008 -1.3590 -0.5616
H 1.1738 1.9670 0.5990
Br 0.1020 -2.6545 -3.0369
H 1.7418 -1.4807 -1.3371
H -1.8100 1.5783 0.0238
B 0.5851 -1.4898 -1.5988
H 1.4103 -1.0915 1.0554
C 0.5075 -0.5799 1.3910
H -0.1976 -1.3323 1.7485
C -1.3478 0.9698 0.8026
H 0.7780 0.0554 2.2353
H -1.0228 -0.0632 -1.6721
C -0.5244 -0.6583 -0.8951
SMILES: CC(C)(C)CBBr

20
C5H13BO
H 0.8882 -1.5019 -0.9018
H 0.0977 -2.1683 1.3340
H 1.1311 -0.9456 2.0794
B 0.9305 0.3717 -1.9475
H -1.7713 0.2081 -0.8843
C 0.1425 -1.1259 1.6540
C -0.1258 -0.1837 0.4811
H -1.6214 -1.4857 -0.3978
C 0.9222 -0.4425 -0.6103
H 1.9272 -0.3313 -0.1796
O 0.0096 1.3343 -2.2142
H 0.1445 1.7397 -3.0716
H -0.2622 1.9658 0.1848
H 0.9754 1.4712 1.3468
C -1.5315 -0.4533 -0.0538
H -0.5971 -0.9819 2.4436
H -2.2728 -0.2980 0.7319
H 1.7713 0.1452 -2.7736
H -0.7282 1.4241 1.8004
C -0.0300 1.2580 0.9783
SMILES: CC(C)(C)CBO

20
C5H13BS
H -0.9744 3.4214 -1.1442
H 0.9526 -1.2543 2.1828
H 2.2368 -0.9983 0.0264
H -1.4101 -1.8536 0.3021
H -0.9431 0.2142 -2.3863
C 0.1815 -0.3816 0.3519
H 0.7507 0.4991 2.2516
S -1.0838 2.7045 -2.2713
H -1.7312 0.6157 0.3507
C 1.5647 -0.1907 -0.2675
H -0.5179 -1.7215 -1.2159
H -0.6624 -0.5561 2.3428
C 0.3135 -0.4258 1.8724
C -0.7201 0.8051 -0.0383
H -0.3725 1.7053 0.4792
H 2.0077 0.7529 0.0561
B -0.8923 1.0801 -1.5707
C -0.4205 -1.6985 -0.1313
H 0.2120 -2.5359 0.1675
H 1.5087 -0.1819 -1.3579
SMILES: CC(C)(C)CBS